Proton affinities (calculated, gas phase, 298.15 K, machine-learned potential, ±3 kJ/mol)

C(=CC12CCCCC1CCCC2)C1CCCCN1

ion formed: atom, proton affinity (kJ/mol)
- C(=CC12CCCCC1CCCC2)C1CCCC[NH2+]1: N, 984

C(=CC12CCCCCC1CCCOC2)n1nnc2c1CCNC2

- C(=CC12CCCCCC1CCCOC2)n1n[nH+]c2c1CCNC2: N, 966
- C(=CC12CCCCCC1CCCOC2)n1nnc2c1CC[NH2+]C2: N, 950
- C(=CC12CCCCCC1CCCOC2)n1[nH+]nc2c1CCNC2: N, 925